Conformers, calculated (gas phase, atoms numbered as in the SMILES, hydrogens last, ±0.004 eV):

**CC(=O)NCNc1ncsc1[C@@H](Br)N[C@@H]1CCC[C@@H]1OC(C)=O**

conformer: shape, energy above the lowest (eV)
- 1: C1-C2-N4-C5 172°; C2-N4-C5-N6 -88°; N4-C5-N6-C7 -76°; C5-N6-C7-N8 13°; S10-C11-C12-Br13 -123°, 0.000
- 2: C1-C2-N4-C5 -172°; C2-N4-C5-N6 69°; N4-C5-N6-C7 64°; C5-N6-C7-N8 10°; S10-C11-C12-Br13 -98°, 0.063
- 3: C1-C2-N4-C5 -168°; C2-N4-C5-N6 65°; N4-C5-N6-C7 63°; C5-N6-C7-N8 15°; S10-C11-C12-Br13 -98°, 0.066
- 4: C1-C2-N4-C5 17°; C2-N4-C5-N6 75°; N4-C5-N6-C7 64°; C5-N6-C7-N8 20°; S10-C11-C12-Br13 23°; hydrogen bond N6-H···N14 2.26 Å, 0.115
- 5: C1-C2-N4-C5 -171°; C2-N4-C5-N6 67°; N4-C5-N6-C7 65°; C5-N6-C7-N8 12°; S10-C11-C12-Br13 -97°, 0.141

**CC(=O)NCNc1ncsc1[C@@H](Br)N[C@@H]1CCC[C@H]1OC(C)=O**

- 1: C1-C2-N4-C5 172°; C2-N4-C5-N6 -59°; N4-C5-N6-C7 -54°; C5-N6-C7-N8 -34°; S10-C11-C12-Br13 21°; hydrogen bond N6-H···N14 2.15 Å, 0.000
- 2: C1-C2-N4-C5 -173°; C2-N4-C5-N6 59°; N4-C5-N6-C7 49°; C5-N6-C7-N8 39°; S10-C11-C12-Br13 117°; hydrogen bond N14-H···O3 2.01 Å, 0.157
- 3: C1-C2-N4-C5 -179°; C2-N4-C5-N6 72°; N4-C5-N6-C7 66°; C5-N6-C7-N8 19°; S10-C11-C12-Br13 147°, 0.175
- 4: C1-C2-N4-C5 170°; C2-N4-C5-N6 -72°; N4-C5-N6-C7 -63°; C5-N6-C7-N8 -9°; S10-C11-C12-Br13 114°, 0.194

**CC(=O)NCNc1ncsc1[C@@H](Br)N[C@H]1CCC[C@@H]1OC(C)=O**

- 1: C1-C2-N4-C5 171°; C2-N4-C5-N6 -70°; N4-C5-N6-C7 -64°; C5-N6-C7-N8 -9°; S10-C11-C12-Br13 114°, 0.000
- 2: C1-C2-N4-C5 169°; C2-N4-C5-N6 -69°; N4-C5-N6-C7 -69°; C5-N6-C7-N8 -12°; S10-C11-C12-Br13 103°, 0.010
- 3: C1-C2-N4-C5 -171°; C2-N4-C5-N6 55°; N4-C5-N6-C7 44°; C5-N6-C7-N8 34°; S10-C11-C12-Br13 90°; hydrogen bond N6-H···N14 2.18 Å; hydrogen bond N14-H···O3 2.25 Å, 0.103
- 4: C1-C2-N4-C5 -168°; C2-N4-C5-N6 81°; N4-C5-N6-C7 78°; C5-N6-C7-N8 -15°; S10-C11-C12-Br13 17°; hydrogen bond N6-H···N14 2.26 Å; hydrogen bond N14-H···O23 2.23 Å, 0.117